Vibrations (calculated, isolated molecules, harmonic)

**O=C(O[C@@H]1CCCC[C@H]1/C=N\C1CCCCCC1)N1CCCC1, C19H32N2O2**

Frequencies (harmonic, cm-1): 9, 22, 31, 50, 56, 62, 80, 94, 109, 125, 147, 150, 176, 180, 222, 240, 263, 278, 285, 291, 302, 331, 348, 366, 406, 425, 448, 460, 478, 497, 520, 544, 567, 579, 619, 632, 722, 744, 767, 775, 807, 825, 845, 857, 863, 869, 884, 892, 893, 920, 926, 928, 932, 938, 955, 976, 985, 985, 1017, 1029, 1041, 1042, 1050, 1054, 1065, 1079, 1087, 1108, 1120, 1134, 1148, 1154, 1161, 1163, 1186, 1198, 1206, 1211, 1214, 1234, 1239, 1245, 1259, 1260, 1274, 1283, 1292, 1300, 1315, 1318, 1319, 1328, 1334, 1344, 1351, 1354, 1368, 1369, 1374, 1380, 1383, 1388, 1389, 1393, 1394, 1396, 1403, 1407, 1420, 1427, 1461, 1488, 1490, 1491, 1491, 1493, 1495, 1496, 1497, 1504, 1509, 1509, 1514, 1529, 1540, 1705, 1764, 2970, 3014, 3016, 3018, 3020, 3022, 3022, 3026, 3028, 3030, 3030, 3035, 3040, 3052, 3056, 3056, 3059, 3060, 3068, 3070, 3071, 3078, 3080, 3081, 3082, 3085, 3092, 3096, 3110, 3116, 3121, 3128
Zero-point energy: 312.4 kcal/mol
Entropy at 298.15 K (vibrations below 60 cm^-1 counted as 60): 657.1 J/(mol K)
Rotational constants (GHz): 0.251, 0.217, 0.136

**O=C(O[C@@H]1CCCC[C@@H]1CO)[C@H]1Cc2cccnc2C1, C16H21NO3**

Frequencies (harmonic, cm-1): 7, 30, 49, 74, 91, 129, 142, 171, 178, 201, 224, 246, 256, 294, 313, 341, 376, 395, 414, 435, 481, 499, 506, 523, 561, 576, 593, 611, 647, 695, 739, 754, 789, 800, 816, 831, 864, 877, 881, 895, 916, 922, 944, 960, 987, 990, 991, 1033, 1036, 1057, 1063, 1083, 1091, 1097, 1104, 1127, 1131, 1142, 1151, 1183, 1192, 1208, 1222, 1229, 1235, 1246, 1263, 1269, 1274, 1296, 1314, 1315, 1323, 1346, 1349, 1370, 1376, 1388, 1392, 1395, 1406, 1415, 1416, 1445, 1464, 1482, 1484, 1491, 1496, 1498, 1501, 1506, 1514, 1625, 1644, 1761, 2995, 3020, 3022, 3030, 3033, 3037, 3040, 3044, 3054, 3073, 3081, 3085, 3085, 3093, 3108, 3109, 3129, 3176, 3184, 3209, 3755
Zero-point energy: 221.3 kcal/mol
Entropy at 298.15 K (vibrations below 60 cm^-1 counted as 60): 557.7 J/(mol K)
Rotational constants (GHz): 0.725, 0.168, 0.146

**O=C(O[C@@H]1CCCC[C@H]2CCNCC[C@@H]21)c1ccccc1Cl, C18H24ClNO2**

Frequencies (harmonic, cm-1): 17, 34, 49, 53, 73, 103, 116, 132, 143, 159, 196, 214, 240, 260, 293, 300, 316, 325, 336, 368, 379, 414, 426, 444, 456, 482, 495, 532, 556, 586, 631, 654, 673, 704, 740, 748, 762, 775, 805, 817, 843, 848, 861, 885, 890, 893, 915, 926, 944, 960, 982, 984, 1004, 1007, 1041, 1053, 1054, 1060, 1073, 1078, 1102, 1114, 1121, 1148, 1152, 1161, 1178, 1184, 1192, 1207, 1231, 1239, 1248, 1271, 1276, 1284, 1288, 1300, 1313, 1316, 1330, 1339, 1347, 1358, 1368, 1380, 1383, 1386, 1395, 1401, 1413, 1416, 1424, 1429, 1472, 1482, 1486, 1490, 1498, 1500, 1507, 1508, 1510, 1517, 1531, 1613, 1642, 1758, 2946, 2951, 3017, 3025, 3025, 3032, 3038, 3040, 3044, 3055, 3061, 3066, 3072, 3075, 3078, 3082, 3084, 3087, 3098, 3192, 3204, 3213, 3218, 3545
Zero-point energy: 249.6 kcal/mol
Entropy at 298.15 K (vibrations below 60 cm^-1 counted as 60): 600.7 J/(mol K)
Rotational constants (GHz): 0.450, 0.173, 0.152

**O=C(OC1CCCCCC1)[C@@]12CCCC[C@@H]1CC2, C16H26O2**

Frequencies (harmonic, cm-1): 16, 49, 58, 66, 100, 129, 163, 165, 180, 226, 235, 263, 295, 318, 326, 347, 356, 378, 410, 442, 461, 468, 516, 528, 618, 651, 662, 742, 762, 771, 786, 807, 816, 850, 854, 865, 873, 887, 905, 921, 942, 947, 968, 975, 979, 988, 1029, 1039, 1044, 1051, 1070, 1076, 1078, 1092, 1124, 1150, 1164, 1169, 1171, 1194, 1201, 1206, 1230, 1235, 1250, 1253, 1254, 1267, 1278, 1279, 1303, 1311, 1319, 1352, 1361, 1364, 1374, 1379, 1381, 1386, 1390, 1393, 1399, 1403, 1407, 1409, 1417, 1481, 1482, 1486, 1487, 1492, 1493, 1494, 1496, 1505, 1510, 1513, 1516, 1777, 3020, 3020, 3021, 3024, 3026, 3027, 3032, 3033, 3036, 3046, 3048, 3058, 3064, 3065, 3068, 3072, 3073, 3077, 3077, 3079, 3084, 3086, 3087, 3091, 3118, 3134
Zero-point energy: 251.0 kcal/mol
Entropy at 298.15 K (vibrations below 60 cm^-1 counted as 60): 544.5 J/(mol K)
Rotational constants (GHz): 0.724, 0.289, 0.258

**O=C(OC1CCCCCC1)C1CCC1, C12H20O2**

Frequencies (harmonic, cm-1): 16, 42, 58, 75, 121, 150, 184, 224, 239, 269, 294, 318, 329, 400, 418, 491, 509, 576, 591, 704, 744, 755, 805, 807, 817, 843, 863, 875, 911, 920, 941, 961, 969, 976, 996, 1024, 1039, 1044, 1050, 1078, 1101, 1136, 1142, 1172, 1204, 1210, 1215, 1228, 1237, 1247, 1257, 1259, 1265, 1284, 1288, 1308, 1315, 1350, 1368, 1384, 1386, 1397, 1399, 1403, 1415, 1423, 1484, 1486, 1492, 1493, 1494, 1496, 1507, 1512, 1519, 1781, 3014, 3016, 3025, 3029, 3038, 3041, 3063, 3066, 3068, 3070, 3074, 3077, 3078, 3079, 3092, 3097, 3098, 3123, 3134, 3145
Zero-point energy: 192.3 kcal/mol
Entropy at 298.15 K (vibrations below 60 cm^-1 counted as 60): 488.3 J/(mol K)
Rotational constants (GHz): 1.699, 0.311, 0.294

**O=C(OC1CCCCCC1)c1cccc2nnccc12, C16H18N2O2**

Frequencies (harmonic, cm-1): 14, 33, 50, 72, 103, 122, 147, 175, 179, 212, 230, 266, 298, 327, 367, 377, 395, 405, 446, 463, 476, 510, 518, 534, 571, 608, 659, 677, 742, 765, 770, 785, 801, 830, 852, 855, 868, 874, 892, 900, 932, 965, 975, 1005, 1007, 1011, 1031, 1032, 1044, 1054, 1069, 1089, 1091, 1122, 1149, 1174, 1187, 1199, 1213, 1217, 1235, 1240, 1274, 1289, 1296, 1310, 1318, 1326, 1352, 1357, 1372, 1391, 1397, 1407, 1413, 1415, 1420, 1437, 1479, 1489, 1492, 1494, 1500, 1511, 1515, 1528, 1583, 1627, 1654, 1760, 3024, 3027, 3029, 3032, 3035, 3038, 3064, 3067, 3076, 3081, 3084, 3089, 3098, 3198, 3206, 3215, 3225, 3251
Zero-point energy: 199.4 kcal/mol
Entropy at 298.15 K (vibrations below 60 cm^-1 counted as 60): 545.8 J/(mol K)
Rotational constants (GHz): 0.960, 0.148, 0.136